Bonds broken and formed, computed (isolated molecules, 298.15 K, bond dissociation enthalpies in kJ/mol, from a machine-learned potential, ±2 kJ/mol)

CNC(=O)OCC(C)C + chloromethane, CCl → ethane, CC + CNC(=O)OCC(C)Cl: ΔH -10.1 kJ/mol
  broken: C-C in CNC(=O)OCC(C)C 373.8, C-Cl in chloromethane, CCl 349.7
  formed: C-C in ethane, CC 376.5, C-Cl in CNC(=O)OCC(C)Cl 357.1